Enthalpies of isomers (calculated, gas phase, 298.15 K)

**C7H14FN (±0.19 kcal/mol)**

{"isomer": "C/N=C(/CCF)C(C)C", "relative_enthalpy_kcal_per_mol": 0.0}
{"isomer": "C/N=C(\\CCF)C(C)C", "relative_enthalpy_kcal_per_mol": 0.3}

**C10H12N2O3 (±0.2 kcal/mol)**

{"isomer": "CC/C(Cc1ccc([N+](=O)[O-])cc1)=N\\O", "relative_enthalpy_kcal_per_mol": 0.0}
{"isomer": "CC/C(Cc1ccc([N+](=O)[O-])cc1)=N/O", "relative_enthalpy_kcal_per_mol": 0.2}

**C17H29N3O2 (±0.3 kcal/mol)**

{"isomer": "CC(C)(CNN)C[C@](C)(CC(=O)O)[C@@H]1CCc2[nH]ccc2C1", "relative_enthalpy_kcal_per_mol": 0.0}
{"isomer": "CC(C)(CNN)C[C@](C)(CC(=O)O)[C@H]1CCc2[nH]ccc2C1", "relative_enthalpy_kcal_per_mol": 1.8}

**C8H16N4O4Si (±0.7 kcal/mol)**

{"isomer": "CN(COC(=O)Oc1nnno1)C[Si](C)(C)C", "relative_enthalpy_kcal_per_mol": 0.0}
{"isomer": "C[Si](C)(C)CN(O)c1cc(NOC(=O)O)[nH]n1", "relative_enthalpy_kcal_per_mol": 14.5}

**C7H9FO2 (±0.2 kcal/mol)**

{"isomer": "C=CC[C@H](O)/C=C/C(=O)F", "relative_enthalpy_kcal_per_mol": 0.0}
{"isomer": "C=CC[C@H](O)/C=C\\C(=O)F", "relative_enthalpy_kcal_per_mol": 1.3}

**C13H11FN2O3 (±0.3 kcal/mol)**

{"isomer": "CC(=O)N[C@H]1C[C@H](C#CF)c2c(C(=O)O)ccnc21", "relative_enthalpy_kcal_per_mol": 0.0}
{"isomer": "CC(=O)N[C@H]1C[C@@H](C#CF)c2c(C(=O)O)ccnc21", "relative_enthalpy_kcal_per_mol": 0.9}